Relaxed molecules, computed positions (Å). Atoms in the order of the SMILES, hydrogens last

# CNC(=S)Nc1cccs1

Angles: C1–N2–C3 123°, N2–C3–S4 124°, N2–C3–N5 115°, S4–C3–N5 121°, C3–N5–C6 124°, N5–C6–C7 128°, N5–C6–S10 121°, C7–C6–S10 111°, C6–C7–C8 113°, C7–C8–C9 112°, C8–C9–S10 112°, C6–S10–C9 92°

{"atoms": ["C", "N", "C", "S", "N", "C", "C", "C", "C", "S", "H", "H", "H", "H", "H", "H", "H", "H"],
 "positions": [[-2.41, 0.57, 1.63], [-1.23, 0.52, 0.78], [-0.67, 1.62, 0.25], [-1.24, 3.16, 0.5], [0.42, 1.4, -0.54], [1.07, 0.16, -0.67], [0.76, -0.86, -1.53], [1.6, -1.99, -1.36], [2.54, -1.8, -0.39], [2.4, -0.26, 0.35], [-2.22, 1.2, 2.5], [-3.25, 0.99, 1.08], [-2.63, -0.44, 1.94], [-0.83, -0.37, 0.55], [0.88, 2.24, -0.84], [-0.04, -0.78, -2.24], [1.53, -2.89, -1.94], [3.31, -2.48, -0.07]]}

# CS(=O)(=O)/C=C/[C@@H]1C[C@@H]1[SiH3]

Angles: C1–S2–O3 108°, C1–S2–O4 108°, C1–S2–C5 103°, O3–S2–O4 121°, O3–S2–C5 108°, O4–S2–C5 108°, S2–C5–C6 120°, C5–C6–C7 125°, C6–C7–C8 119°, C6–C7–C9 120°, C8–C7–C9 60°, C7–C8–C9 61°, C7–C9–C8 59°, C7–C9–Si10 123°, C8–C9–Si10 121°

{"atoms": ["C", "S", "O", "O", "C", "C", "C", "C", "C", "Si", "H", "H", "H", "H", "H", "H", "H", "H", "H", "H", "H", "H"],
 "positions": [[2.53, -0.61, -2.36], [2.6, -0.67, -0.59], [2.1, -1.95, -0.18], [3.9, -0.23, -0.19], [1.45, 0.55, -0.1], [0.31, 0.2, 0.5], [-0.69, 1.14, 1.01], [-1.51, 0.75, 2.21], [-2.18, 0.82, 0.86], [-2.8, -0.71, 0.01], [2.8, 0.39, -2.69], [1.54, -0.89, -2.69], [3.27, -1.33, -2.71], [1.76, 1.58, -0.26], [0.12, -0.87, 0.63], [-0.43, 2.18, 0.92], [-1.73, 1.53, 2.93], [-1.33, -0.23, 2.63], [-2.78, 1.71, 0.7], [-2.13, -1.89, 0.57], [-4.25, -0.82, 0.23], [-2.54, -0.65, -1.44]]}

# C#C/C=C/C(=C)CC(=O)O

Angles: C1–C2–C3 179°, C2–C3–C4 122°, C3–C4–C5 125°, C4–C5–C6 120°, C4–C5–C7 119°, C6–C5–C7 121°, C5–C7–C8 113°, C7–C8–O9 125°, C7–C8–O10 112°, O9–C8–O10 123°

{"atoms": ["C", "C", "C", "C", "C", "C", "C", "C", "O", "O", "H", "H", "H", "H", "H", "H", "H", "H"],
 "positions": [[-4.05, -0.66, -0.36], [-2.85, -0.52, -0.39], [-1.44, -0.36, -0.46], [-0.63, -0.73, 0.55], [0.82, -0.59, 0.55], [1.54, -1.0, 1.6], [1.5, -0.01, -0.67], [1.2, 1.46, -0.87], [0.66, 1.93, -1.83], [1.62, 2.2, 0.17], [-5.11, -0.78, -0.32], [-1.05, 0.09, -1.36], [-1.06, -1.17, 1.44], [1.05, -1.43, 2.47], [2.62, -0.92, 1.62], [1.2, -0.52, -1.57], [2.58, -0.11, -0.55], [1.39, 3.11, -0.03]]}

# Cl[C@@H]1[C@H]2C=C[C@@H]12

Angles: Cl1–C2–C3 116°, Cl1–C2–C6 116°, C3–C2–C6 60°, C2–C3–C4 107°, C2–C3–C6 60°, C4–C3–C6 87°, C3–C4–C5 93°, C4–C5–C6 94°, C2–C6–C3 60°, C2–C6–C5 107°, C3–C6–C5 86°

{"atoms": ["Cl", "C", "C", "C", "C", "C", "H", "H", "H", "H", "H"],
 "positions": [[0.79, 1.66, -2.09], [0.31, 1.0, -0.54], [0.77, -0.41, -0.24], [0.3, -0.74, 1.16], [-0.99, -0.5, 0.86], [-0.69, -0.14, -0.58], [0.27, 1.74, 0.24], [1.5, -0.91, -0.86], [0.83, -0.91, 2.08], [-1.89, -0.4, 1.45], [-1.21, -0.4, -1.48]]}

# CC[C@@H](C)[S@](C)=O

Angles: C1–C2–C3 113°, C2–C3–C4 113°, C2–C3–S5 107°, C4–C3–S5 110°, C3–S5–C6 98°, C3–S5–O7 107°, C6–S5–O7 106°

{"atoms": ["C", "C", "C", "C", "S", "C", "O", "H", "H", "H", "H", "H", "H", "H", "H", "H", "H", "H", "H"],
 "positions": [[-1.5, -1.29, -1.58], [-1.4, -0.24, -0.49], [0.03, -0.03, 0.0], [0.92, 0.66, -1.02], [-0.07, 0.96, 1.53], [1.62, 0.72, 2.08], [-0.91, 0.19, 2.48], [-1.1, -2.25, -1.23], [-0.95, -1.01, -2.48], [-2.54, -1.45, -1.87], [-1.79, 0.71, -0.85], [-2.01, -0.54, 0.37], [0.45, -0.99, 0.31], [0.88, 0.14, -1.97], [0.58, 1.69, -1.19], [1.96, 0.69, -0.71], [1.68, 1.17, 3.07], [1.83, -0.34, 2.14], [2.32, 1.22, 1.4]]}

# O=[N+]([O-])[C@@H](O)/C=C\S

Angles: O1–N2–O3 126°, O1–N2–C4 117°, O3–N2–C4 117°, N2–C4–O5 109°, N2–C4–C6 108°, O5–C4–C6 114°, C4–C6–C7 125°, C6–C7–S8 128°

{"atoms": ["O", "N", "O", "C", "O", "C", "C", "S", "H", "H", "H", "H", "H"],
 "positions": [[-1.88, -1.56, -0.49], [-1.35, -0.76, 0.26], [-1.92, 0.07, 0.94], [0.18, -0.75, 0.29], [0.63, -2.03, 0.07], [0.66, 0.24, -0.71], [0.85, 1.55, -0.48], [0.5, 2.46, 0.97], [0.43, -0.46, 1.31], [0.15, -2.39, -0.69], [0.9, -0.16, -1.69], [1.28, 2.16, -1.26], [-0.43, 1.64, 1.48]]}